# Tautomeric equilibria (computed, gas phase, 298.15 K, from a machine-learned potential, ±0.4 kcal/mol)

{"tautomer_a": "CCOC(O)=C(N)CC", "tautomer_b": "CCOC(=O)C(N)CC", "delta_h_a_to_b_kcal_per_mol": -25.5, "delta_g_a_to_b_kcal_per_mol": -25.2, "b_at_equilibrium": ">99"}
{"tautomer_a": "CCOC(O)C(=N)CC", "tautomer_b": "CCOC(=O)C(N)CC", "delta_h_a_to_b_kcal_per_mol": -19.7, "delta_g_a_to_b_kcal_per_mol": -20.3, "b_at_equilibrium": ">99"}
{"tautomer_a": "CC=C(N)C(O)OCC", "tautomer_b": "CCOC(=O)C(N)CC", "delta_h_a_to_b_kcal_per_mol": -21.5, "delta_g_a_to_b_kcal_per_mol": -21.5, "b_at_equilibrium": ">99"}
{"tautomer_a": "CCOC(O)C(N)C=O", "tautomer_b": "CCOC(=O)C(N)CO", "delta_h_a_to_b_kcal_per_mol": -15.7, "delta_g_a_to_b_kcal_per_mol": -15.6, "b_at_equilibrium": ">99"}
{"tautomer_a": "CCOC(O)C(=N)CO", "tautomer_b": "CCOC(=O)C(N)CO", "delta_h_a_to_b_kcal_per_mol": -20.3, "delta_g_a_to_b_kcal_per_mol": -19.9, "b_at_equilibrium": ">99"}
{"tautomer_a": "CCOC(O)=C(N)CO", "tautomer_b": "CCOC(=O)C(N)CO", "delta_h_a_to_b_kcal_per_mol": -24.0, "delta_g_a_to_b_kcal_per_mol": -23.5, "b_at_equilibrium": ">99"}
{"tautomer_a": "CCOC(O)C(N)=CO", "tautomer_b": "CCOC(=O)C(N)CO", "delta_h_a_to_b_kcal_per_mol": -21.7, "delta_g_a_to_b_kcal_per_mol": -21.5, "b_at_equilibrium": ">99"}
{"tautomer_a": "CCOC(O)C(=N)N", "tautomer_b": "CCOC(=O)C(N)N", "delta_h_a_to_b_kcal_per_mol": -7.9, "delta_g_a_to_b_kcal_per_mol": -8.4, "b_at_equilibrium": ">99"}
{"tautomer_a": "CCOC(O)=C(N)N", "tautomer_b": "CCOC(=O)C(N)N", "delta_h_a_to_b_kcal_per_mol": -23.0, "delta_g_a_to_b_kcal_per_mol": -23.3, "b_at_equilibrium": ">99"}
{"tautomer_a": "CCOC(O)=C(N)N=C(C)O", "tautomer_b": "CCOC(=O)C(N)NC(C)=O", "delta_h_a_to_b_kcal_per_mol": -27.4, "delta_g_a_to_b_kcal_per_mol": -28.3, "b_at_equilibrium": ">99"}
{"tautomer_a": "C=C(O)NC(=N)C(O)OCC", "tautomer_b": "CCOC(=O)C(N)NC(C)=O", "delta_h_a_to_b_kcal_per_mol": -31.9, "delta_g_a_to_b_kcal_per_mol": -32.8, "b_at_equilibrium": ">99"}
{"tautomer_a": "CCOC(=O)C(N)N=C(C)O", "tautomer_b": "CCOC(=O)C(N)NC(C)=O", "delta_h_a_to_b_kcal_per_mol": -9.3, "delta_g_a_to_b_kcal_per_mol": -10.2, "b_at_equilibrium": ">99"}
{"tautomer_a": "C=C(O)NC(N)=C(O)OCC", "tautomer_b": "CCOC(=O)C(N)NC(C)=O", "delta_h_a_to_b_kcal_per_mol": -46.4, "delta_g_a_to_b_kcal_per_mol": -47.0, "b_at_equilibrium": ">99"}